# Computed reaction energies (isolated molecules, 298.15 K, ±3 kJ/mol)

{"reaction": "C=CCOC=CCC(=O)O + Cl (hydrogen chloride) -> C=CCOCC(Cl)CC(=O)O", "heat_of_reaction_kj_per_mol": -51.6, "delta_g_kj_per_mol": -3.9}
{"reaction": "C=CCOC=CCC(=O)O + BrBr (bromine) -> O=C(O)CC=COCC(Br)CBr", "heat_of_reaction_kj_per_mol": -121.7, "delta_g_kj_per_mol": -70.5}
{"reaction": "C=CCOC=CCC(=O)O + [H][H] (hydrogen) -> C=CCOCCCC(=O)O", "heat_of_reaction_kj_per_mol": -112.8, "delta_g_kj_per_mol": -71.9}
{"reaction": "C=CCOC=CCC(=O)O + [H][H] (hydrogen) -> CCCOC=CCC(=O)O", "heat_of_reaction_kj_per_mol": -132.8, "delta_g_kj_per_mol": -96.7}
{"reaction": "C=CCOC=CCC(=O)O -> C=CCOC=CC + O=C=O (carbon dioxide)", "heat_of_reaction_kj_per_mol": -30.4, "delta_g_kj_per_mol": -73.6}
{"reaction": "C=CCOC=CCC(=O)O + BrBr (bromine) -> C=CCOC(Br)C(Br)CC(=O)O", "heat_of_reaction_kj_per_mol": -120.6, "delta_g_kj_per_mol": -70.7}
{"reaction": "C=CCOC=CCC(=O)O + ClCl (chlorine) -> C=CC(Cl)OC=CCC(=O)O + Cl (hydrogen chloride)", "heat_of_reaction_kj_per_mol": -132.3, "delta_g_kj_per_mol": -130.2}
{"reaction": "C=CCOC=CCC(=O)O + C=CC=C (1,3-butadiene) -> O=C(O)CC=COCC1CC=CCC1", "heat_of_reaction_kj_per_mol": -172.7, "delta_g_kj_per_mol": -108.7}
{"reaction": "COc1ccc2cc(Cl)oc2c1 + O[N+](=O)[O-] (nitric acid) -> COc1cc2oc(Cl)cc2cc1[N+](=O)[O-] + O (water)", "heat_of_reaction_kj_per_mol": -101.2, "delta_g_kj_per_mol": -96.1}
{"reaction": "COc1ccc2cc(Cl)oc2c1 + ClCl (chlorine) -> COc1ccc2cc(Cl)oc2c1Cl + Cl (hydrogen chloride)", "heat_of_reaction_kj_per_mol": -104.4, "delta_g_kj_per_mol": -102.5}
{"reaction": "COc1ccc2cc(Cl)oc2c1 + ClCl (chlorine) -> ClCOc1ccc2cc(Cl)oc2c1 + Cl (hydrogen chloride)", "heat_of_reaction_kj_per_mol": -125.1, "delta_g_kj_per_mol": -122.4}
{"reaction": "COc1ccc2cc(Cl)oc2c1 + O[N+](=O)[O-] (nitric acid) -> COc1ccc2cc(Cl)oc2c1[N+](=O)[O-] + O (water)", "heat_of_reaction_kj_per_mol": -82.4, "delta_g_kj_per_mol": -78.6}
{"reaction": "COc1ccc2cc(Cl)oc2c1 + ClCl (chlorine) -> COc1cc(Cl)c2cc(Cl)oc2c1 + Cl (hydrogen chloride)", "heat_of_reaction_kj_per_mol": -122.0, "delta_g_kj_per_mol": -120.2}
{"reaction": "CC(=O)c1c(O)cccc1C(=O)O + CO (methanol) -> COC(=O)c1cccc(O)c1C(C)=O + O (water)", "heat_of_reaction_kj_per_mol": -22.3, "delta_g_kj_per_mol": -17.1}
{"reaction": "CC(=O)c1c(O)cccc1C(=O)O + C#N (hydrogen cyanide) -> CC(O)(C#N)c1c(O)cccc1C(=O)O", "heat_of_reaction_kj_per_mol": -13.8, "delta_g_kj_per_mol": 33.5}
{"reaction": "CC(=O)c1c(O)cccc1C(=O)O + CN (methylamine) -> CN=C(C)c1c(O)cccc1C(=O)O + O (water)", "heat_of_reaction_kj_per_mol": -14.0, "delta_g_kj_per_mol": -7.7}
{"reaction": "CC(=O)c1c(O)cccc1C(=O)O + ClCl (chlorine) -> CC(=O)c1c(O)ccc(Cl)c1C(=O)O + Cl (hydrogen chloride)", "heat_of_reaction_kj_per_mol": -107.9, "delta_g_kj_per_mol": -105.4}
{"reaction": "CC(=O)c1c(O)cccc1C(=O)O + [H][H] (hydrogen) -> CC(O)c1c(O)cccc1C(=O)O", "heat_of_reaction_kj_per_mol": -59.7, "delta_g_kj_per_mol": -22.9}
{"reaction": "CC(=O)c1c(O)cccc1C(=O)O + O[N+](=O)[O-] (nitric acid) -> CC(=O)c1c(O)ccc([N+](=O)[O-])c1C(=O)O + O (water)", "heat_of_reaction_kj_per_mol": -107.1, "delta_g_kj_per_mol": -99.3}
{"reaction": "CC(=O)c1c(O)cccc1C(=O)O + C (methane) -> CC (ethane) + O=Cc1c(O)cccc1C(=O)O", "heat_of_reaction_kj_per_mol": 23.7, "delta_g_kj_per_mol": 19.3}
{"reaction": "CC(=O)c1c(O)cccc1C(=O)O + CN (methylamine) -> CNC(=O)c1cccc(O)c1C(C)=O + O (water)", "heat_of_reaction_kj_per_mol": -35.6, "delta_g_kj_per_mol": -33.7}
{"reaction": "CSCC(=O)N(C)CCO + OO (hydrogen peroxide) -> CN(CCO)C(=O)CS(C)=O + O (water)", "heat_of_reaction_kj_per_mol": -225.2, "delta_g_kj_per_mol": -215.0}
{"reaction": "CSCC(=O)N(C)CCO -> CSCC(=O)N(C)CC=O + [H][H] (hydrogen)", "heat_of_reaction_kj_per_mol": 80.9, "delta_g_kj_per_mol": 43.5}
{"reaction": "CSCC(=O)N(C)CCO + O (water) -> CNCCO + CSCC(=O)O", "heat_of_reaction_kj_per_mol": 32.4, "delta_g_kj_per_mol": 23.9}
{"reaction": "CSCC(=O)N(C)CCO + ClCl (chlorine) -> CSCC(=O)N(C)CC(O)Cl + Cl (hydrogen chloride)", "heat_of_reaction_kj_per_mol": -149.1, "delta_g_kj_per_mol": -144.0}
{"reaction": "CSCC(=O)N(C)CCO + C (methane) -> CCSC + CN(C=O)CCO", "heat_of_reaction_kj_per_mol": 31.2, "delta_g_kj_per_mol": 20.5}
{"reaction": "CSCC(=O)N(C)CCO -> C=CN(C)C(=O)CSC + O (water)", "heat_of_reaction_kj_per_mol": 28.1, "delta_g_kj_per_mol": -19.6}
{"reaction": "CSCC(=O)N(C)CCO + ClCl (chlorine) -> CN(CCO)C(=O)CSCCl + Cl (hydrogen chloride)", "heat_of_reaction_kj_per_mol": -109.8, "delta_g_kj_per_mol": -105.8}
{"reaction": "CSCC(=O)N(C)CCO + C (methane) -> CCN(C)C(=O)CSC + CO (methanol)", "heat_of_reaction_kj_per_mol": 32.5, "delta_g_kj_per_mol": 20.4}